Bond dissociation enthalpies (calculated, gas phase, 298.15 K, ±2 kJ/mol)

Cc1ccc2nc(CO)[nH]c2c1

bond	radicals formed	bond dissociation enthalpy (kJ/mol)
C-H	Cc1c[c]c2nc(CO)[nH]c2c1 + [H]	478
C-H	Cc1[c]c2[nH]c(CO)nc2cc1 + [H]	475
C-H	Cc1[c]cc2nc(CO)[nH]c2c1 + [H]	472
C-C	Cc1ccc2n[c][nH]c2c1 + [CH2]O	442
O-H	Cc1ccc2nc(C[O])[nH]c2c1 + [H]	439
C-C	[CH3] + OCc1nc2cc[c]cc2[nH]1	432
N-H	Cc1ccc2c(c1)[N]C(CO)=N2 + [H]	422
C-H	[CH2]c1ccc2nc(CO)[nH]c2c1 + [H]	372
C-H	Cc1ccc2nc([CH]O)[nH]c2c1 + [H]	352
C-O	[CH2]c1nc2ccc(C)cc2[nH]1 + [OH]	343

N#Cc1coc(CO)n1

bond	radicals formed	bond dissociation enthalpy (kJ/mol)
C-C	[C]#N + OCc1n[c]co1	573
C-H	N#Cc1[c]oc(CO)n1 + [H]	515
C-C	N#Cc1co[c]n1 + [CH2]O	458
O-H	N#Cc1coc(C[O])n1 + [H]	450
C-H	N#Cc1coc([CH]O)n1 + [H]	341
C-O	[CH2]c1nc(C#N)co1 + [OH]	340

O=CCN=CCCc1ccccc1

bond	radicals formed	bond dissociation enthalpy (kJ/mol)
C-H	O=CCN=CCCc1cc[c]cc1 + [H]	473
C-H	O=CCN=CCCc1c[c]ccc1 + [H]	471
C-H	O=CCN=CCCc1[c]cccc1 + [H]	470
C-C	[CH2]CC=NCC=O + [c]1ccccc1	431
C-H	O=CCN=[C]CCc1ccccc1 + [H]	406
C-C	[CH]=NCC=O + [CH2]Cc1ccccc1	384
C-H	O=[C]CN=CCCc1ccccc1 + [H]	375
C-H	O=CCN=CC[CH]c1ccccc1 + [H]	370
C-H	O=CCN=C[CH]Cc1ccccc1 + [H]	366
C-H	O=C[CH]N=CCCc1ccccc1 + [H]	344
C-C	[CH]=O + [CH2]N=CCCc1ccccc1	298
C-N	[CH2]C=O + [N]=CCCc1ccccc1	281
C-C	[CH2]C=NCC=O + [CH2]c1ccccc1	279

CN=C(CCC(C)=O)OC

bond	radicals formed	bond dissociation enthalpy (kJ/mol)
C-H	[CH2]OC(CCC(C)=O)=NC + [H]	413
C-H	[CH2]C(=O)CCC(=NC)OC + [H]	404
C-O	CN=[C]CCC(C)=O + C[O]	398
C-C	CN=[C]OC + [CH2]CC(C)=O	393
C-H	CN=C(C[CH]C(C)=O)OC + [H]	386
C-H	CN=C([CH]CC(C)=O)OC + [H]	385
C-H	[CH2]N=C(CCC(C)=O)OC + [H]	376
C-C	CN=C(CC[C]=O)OC + [CH3]	357
C-C	[CH2]CC(=NC)OC + C[C]=O	355
C-N	[CH3] + COC(=[N])CCC(C)=O	331
C-C	[CH2]C(=NC)OC + [CH2]C(C)=O	325
C-O	CN=C([O])CCC(C)=O + [CH3]	293

O=C1CC(C(F)(F)F)CCN1F

bond	radicals formed	bond dissociation enthalpy (kJ/mol)
C-F	O=C1CC([C](F)F)CCN1F + [F]	534
C-H	O=C1CC(C(F)(F)F)[CH]CN1F + [H]	425
C-H	O=C1C[C](C(F)(F)F)CCN1F + [H]	418
C-C	O=C1C[CH]CCN1F + F[C](F)F	413
C-H	O=C1[CH]C(C(F)(F)F)CCN1F + [H]	402
C-H	O=C1CC(C(F)(F)F)C[CH]N1F + [H]	397
F-N	O=C1CC(C(F)(F)F)CC[N]1 + [F]	300

CC(C)C1CCC=CC1C(=O)O

bond	radicals formed	bond dissociation enthalpy (kJ/mol)
C-H	CC(C)C1CCC=[C]C1C(=O)O + [H]	462
C-H	CC(C)C1CC[C]=CC1C(=O)O + [H]	458
O-H	CC(C)C1CCC=CC1C([O])=O + [H]	457
C-O	CC(C)C1CCC=CC1[C]=O + [OH]	454
C-H	[CH2]C(C)C1CCC=CC1C(=O)O + [H]	427
C-H	CC(C)C1[CH]CC=CC1C(=O)O + [H]	414
C-H	CC(C)[C]1CCC=CC1C(=O)O + [H]	407
C-H	C[C](C)C1CCC=CC1C(=O)O + [H]	402
C-C	[CH3] + C[CH]C1CCC=CC1C(=O)O	368
C-C	C[CH]C + O=C(O)C1[CH]CCC=C1	362
C-H	CC(C)C1C[CH]C=CC1C(=O)O + [H]	353
C-H	CC(C)C1CCC=C[C]1C(=O)O + [H]	331
C-C	CC(C)C1[CH]C=CCC1 + O=[C]O	320